## Reaction enthalpies from bond strengths, computed (gas phase, 298.15 K, bond dissociation enthalpies in kcal/mol, from a machine-learned potential, ±0.5 kcal/mol)

N#CCOC(=O)CC=O + ammonia, N -> NCOC(=O)CC=O + hydrogen cyanide, C#N
Broken: C-C in N#CCOC(=O)CC=O 114.2, N-H in ammonia, N 107.2
Formed: C-N in NCOC(=O)CC=O 91.0, C-H in hydrogen cyanide, C#N 126.3
ΔH = 221.4 - 217.3 = 4.1 kcal/mol